## Enthalpies of isomers (calculated, isolated molecules, 298.15 K)

### C8H9NS (±0.2 kcal/mol)

isomer,enthalpy above the lowest of these (kcal/mol)
N/C=C\C=C/c1cccs1,2.4
N/C=C/C=C\c1cccs1,2.1
N/C=C\C=C\c1cccs1,0.0

### C14H11F3O (±0.3 kcal/mol)

isomer,enthalpy above the lowest of these (kcal/mol)
CC#C/C=C/[C@@H](C=O)c1ccc(C(F)(F)F)cc1,1.6
CC#C/C=C\[C@@H](C=O)c1ccc(C(F)(F)F)cc1,0.0

### C5H9BrOSi (±0.18 kcal/mol)

isomer,enthalpy above the lowest of these (kcal/mol)
C=C([SiH3])CO/C=C/Br,0.4
C=C([SiH3])CO/C=C\Br,0.0

### C6H11FN2O (±0.5 kcal/mol)

isomer,enthalpy above the lowest of these (kcal/mol)
N[C@@H]1[C@@H]2CN[C@@H]2OC[C@H]1F,45.2
CC(=O)N[C@@]1(F)CCCN1,0.0

### C6H7N3O3 (±0.2 kcal/mol)

isomer,enthalpy above the lowest of these (kcal/mol)
NNc1occc1C(=O)/C=N\O,4.0
NNc1occc1C(=O)/C=N/O,0.0

### C11H17FO2S2 (±0.3 kcal/mol)

isomer,enthalpy above the lowest of these (kcal/mol)
CC(=O)[C@@H](F)S[C@@H]1[C@@H]2CCCO[C@@H]2C[C@@H]1S,4.4
CC(=O)[C@@H](F)S[C@@H]1[C@H]2CCCO[C@@H]2C[C@@H]1S,3.0
CC(=O)[C@@H](F)S[C@@H]1[C@H]2CCCO[C@@H]2C[C@H]1S,1.9
CC(=O)[C@@H](F)S[C@H]1[C@@H]2CCCO[C@@H]2C[C@@H]1S,0.0

### C5H8ClFO2 (±0.4 kcal/mol)

isomer,enthalpy above the lowest of these (kcal/mol)
O=C(O)[C@@H](CF)CCCl,3.9
CC(=O)O[C@@H](F)CCCl,3.7
O=C(O)C[C@@H](F)CCCl,0.2
O=C(O)CCC[C@@H](F)Cl,0.0

### C5H9N2O3P (±0.2 kcal/mol)

isomer,enthalpy above the lowest of these (kcal/mol)
CP(C)[C@@H]1NC(=O)[C@@H]1[N+](=O)[O-],2.0
CP(C)[C@@H]1NC(=O)[C@H]1[N+](=O)[O-],0.0